Geometry and vibrations (calculated, isolated molecules, Å, at the energy minimum)

C#C/C=C\OCC(=C)CC=C, C10H12O:

Harmonic vibrations (cm^-1): 12, 28, 71, 81, 94, 120, 217, 249, 279, 320, 372, 390, 446, 459, 553, 588, 603, 652, 665, 710, 743, 762, 859, 915, 921, 929, 934, 947, 950, 999, 1020, 1028, 1076, 1122, 1143, 1246, 1254, 1308, 1312, 1328, 1339, 1389, 1431, 1454, 1460, 1484, 1497, 1684, 1688, 1704, 2158, 3038, 3041, 3091, 3118, 3139, 3140, 3151, 3164, 3211, 3230, 3236, 3464
Zero-point energy: 118.7 kcal/mol
Entropy at 298.15 K (vibrations below 60 cm^-1 counted as 60): 459.8 J/(mol K)
Rotational constants (GHz): 1.446, 0.763, 0.570

23
C#C/C=C\OCC(=C)CC=C
H -2.098 -1.397 0.413
H -1.673 0.544 2.746
C 1.117 0.117 -1.708
C 1.328 -1.053 -2.327
H 0.222 -0.961 0.850
H -1.148 1.788 -0.172
C -0.543 -2.863 -2.693
C 1.475 1.905 1.549
H 0.410 2.421 -0.744
H 2.321 -1.260 -2.695
C 0.310 -2.025 -2.524
C -0.096 1.550 -0.320
H -3.387 -0.680 1.532
C 0.061 -0.157 1.570
H 0.654 -0.378 2.458
H 1.810 2.825 1.087
C 0.545 1.141 0.976
C -1.399 -0.101 1.918
H 1.919 1.634 2.497
H -1.298 -3.593 -2.849
O -0.104 0.479 -1.266
H 1.920 0.827 -1.552
C -2.346 -0.762 1.254

CS(=O)(=O)[C@@H]1CC[C@@H]2COCC[C@H]21, C9H16O3S:

Harmonic vibrations (cm^-1): 32, 64, 108, 156, 186, 200, 220, 230, 293, 331, 343, 354, 396, 438, 479, 497, 520, 540, 590, 637, 738, 772, 829, 864, 891, 928, 939, 959, 974, 978, 982, 1016, 1032, 1079, 1089, 1116, 1136, 1151, 1172, 1181, 1189, 1211, 1236, 1248, 1278, 1290, 1315, 1320, 1330, 1336, 1350, 1354, 1356, 1368, 1387, 1398, 1414, 1424, 1463, 1463, 1489, 1491, 1502, 1509, 1512, 2973, 2986, 2996, 3012, 3040, 3051, 3061, 3063, 3070, 3101, 3106, 3108, 3117, 3123, 3167, 3176
Zero-point energy: 157.0 kcal/mol
Entropy at 298.15 K (vibrations below 60 cm^-1 counted as 60): 457.2 J/(mol K)
Rotational constants (GHz): 1.377, 0.491, 0.406

29
CS(=O)(=O)[C@@H]1CC[C@@H]2COCC[C@H]21
C -1.662 2.304 1.045
H 1.742 0.313 -0.305
H -2.578 1.979 0.535
H -1.278 0.050 -0.372
H -2.488 -0.080 1.800
C 0.832 -0.254 -0.515
H -1.103 -2.085 0.935
C 2.158 -1.050 -2.840
H 0.609 -2.432 -0.626
H 3.014 -0.468 -2.510
O -0.431 -1.109 -2.640
H -1.579 -0.037 3.326
C -0.160 -1.645 1.265
C -1.581 0.301 2.291
H -1.724 3.377 1.208
H 2.100 -1.052 -3.926
H 2.195 -2.067 -2.462
H 0.454 2.344 0.652
H 0.525 0.234 2.054
H 1.869 -1.891 0.479
H -0.550 2.382 -0.803
O -1.612 1.719 2.338
O 0.704 1.097 -2.741
H 0.184 -2.204 2.134
C -0.452 1.943 0.189
C -0.356 -0.161 1.534
S 0.675 -0.264 -2.285
C -0.377 0.430 0.128
C 0.869 -1.672 0.110

CS(=O)(=O)[C@@H]1CC[C@H]2COCC[C@@H]21, C9H16O3S:

Harmonic vibrations (cm^-1): 58, 74, 126, 170, 189, 204, 233, 238, 296, 328, 345, 356, 389, 439, 484, 496, 513, 549, 606, 683, 696, 788, 820, 859, 887, 922, 930, 958, 970, 977, 982, 1012, 1020, 1075, 1085, 1125, 1144, 1154, 1167, 1177, 1178, 1209, 1236, 1260, 1282, 1296, 1309, 1318, 1329, 1341, 1355, 1356, 1357, 1374, 1392, 1399, 1404, 1427, 1463, 1464, 1485, 1490, 1501, 1507, 1511, 2960, 2971, 2979, 3033, 3049, 3061, 3061, 3064, 3079, 3102, 3105, 3113, 3118, 3119, 3167, 3179
Zero-point energy: 157.1 kcal/mol
Entropy at 298.15 K (vibrations below 60 cm^-1 counted as 60): 452.3 J/(mol K)
Rotational constants (GHz): 1.312, 0.544, 0.443

29
CS(=O)(=O)[C@@H]1CC[C@H]2COCC[C@@H]21
C -1.192 -2.329 0.771
O 0.786 1.808 1.555
C 0.898 3.492 -0.422
O -0.028 -2.885 1.358
H 1.174 3.544 -1.471
C -2.075 -0.082 -0.219
H -0.786 -0.361 1.476
H 1.707 -0.770 1.175
H -1.757 1.671 -1.521
H -1.450 1.933 0.193
H 0.011 -1.213 -1.311
C 0.143 0.831 -0.798
C 1.117 -2.738 0.534
C -0.992 -0.850 0.519
H -2.962 0.118 0.380
O 2.577 1.541 -0.146
C 0.219 -0.657 -0.387
H -2.385 -0.640 -1.107
H 2.323 -1.223 -0.411
C -1.351 1.215 -0.621
H 1.537 4.145 0.169
H 0.953 -3.271 -0.412
C 1.454 -1.278 0.244
H -1.415 -2.840 -0.178
H -0.146 3.750 -0.268
H 0.500 0.977 -1.818
H 1.929 -3.227 1.066
S 1.217 1.861 0.185
H -2.006 -2.522 1.467